**Calculated isomers of C17H16F3N3 (gas phase, 298.15 K, ±4 kJ/mol)**

| isomer | ΔH relative to the lowest isomer listed (kJ/mol) |
| --- | --- |
| C=C/C(Cc1cccc(CC)c1)=N/c1cc(C(F)(F)F)cnn1 | 121.2 |
| CCc1c(C(F)(F)F)cc2n[nH]nc2c1CCc1ccccc1 | 0.0 |